**Enthalpies of homolysis, computed (isolated molecules, 298.15 K, ±0.02 eV)**

CC(=O)c1ccc(Cl)[nH]1

| bond | radicals formed | enthalpy of homolysis (eV) |
| --- | --- | --- |
| C-H | CC(=O)c1c[c]c(Cl)[nH]1 + hydrogen atom, [H] | 5.237 |
| C-H | CC(=O)c1[c]cc(Cl)[nH]1 + hydrogen atom, [H] | 5.174 |
| C-C | acetyl radical, C[C]=O + Clc1cc[c][nH]1 | 4.805 |
| C-Cl | CC(=O)c1cc[c][nH]1 + chlorine atom, [Cl] | 4.385 |
| C-H | [CH2]C(=O)c1ccc(Cl)[nH]1 + hydrogen atom, [H] | 4.178 |
| N-H | CC(=O)C1=CC=C(Cl)[N]1 + hydrogen atom, [H] | 4.024 |
| C-C | methyl radical, [CH3] + O=[C]c1ccc(Cl)[nH]1 | 3.793 |

C#CCC(=O)N(C)CO

| bond | radicals formed | enthalpy of homolysis (eV) |
| --- | --- | --- |
| C-H | [C]#CCC(=O)N(C)CO + hydrogen atom, [H] | 5.798 |
| C-C | [C]#C + [CH2]C(=O)N(C)CO | 5.213 |
| O-H | C#CCC(=O)N(C)C[O] + hydrogen atom, [H] | 4.648 |
| C-H | C#CCC(=O)N(C)[CH]O + hydrogen atom, [H] | 4.133 |
| C-H | C#CCC(=O)N([CH2])CO + hydrogen atom, [H] | 4.045 |
| C-N | C#CC[C]=O + C[N]CO | 4.044 |
| C-O | C#CCC(=O)N([CH2])C + hydroxyl radical, [OH] | 4.018 |
| C-N | C#CCC(=O)[N]C + [CH2]O | 3.987 |
| C-N | C#CCC(=O)[N]CO + methyl radical, [CH3] | 3.926 |
| C-H | C#C[CH]C(=O)N(C)CO + hydrogen atom, [H] | 3.797 |
| C-C | C#C[CH2] + CN([C]=O)CO | 3.228 |

CCOC1CCCCC1C(=O)O

| bond | radicals formed | enthalpy of homolysis (eV) |
| --- | --- | --- |
| C-O | CCOC1CCCCC1[C]=O + hydroxyl radical, [OH] | 4.753 |
| O-H | CCOC1CCCCC1C([O])=O + hydrogen atom, [H] | 4.741 |
| C-H | [CH2]COC1CCCCC1C(=O)O + hydrogen atom, [H] | 4.451 |
| C-H | CCOC1[CH]CCCC1C(=O)O + hydrogen atom, [H] | 4.333 |
| C-H | CCOC1CCC[CH]C1C(=O)O + hydrogen atom, [H] | 4.323 |
| C-H | CCOC1CC[CH]CC1C(=O)O + hydrogen atom, [H] | 4.318 |
| C-H | CCOC1C[CH]CCC1C(=O)O + hydrogen atom, [H] | 4.301 |
| C-H | CCO[C]1CCCCC1C(=O)O + hydrogen atom, [H] | 4.184 |
| C-H | C[CH]OC1CCCCC1C(=O)O + hydrogen atom, [H] | 4.101 |
| C-H | CCOC1CCCC[C]1C(=O)O + hydrogen atom, [H] | 4.057 |
| C-C | CCOC1[CH]CCCC1 + O=[C]O | 4.026 |
| C-O | CC[O] + O=C(O)C1[CH]CCCC1 | 3.811 |
| C-C | methyl radical, [CH3] + [CH2]OC1CCCCC1C(=O)O | 3.776 |
| C-O | ethyl radical, [CH2]C + [O]C1CCCCC1C(=O)O | 3.770 |

NC(=O)c1ccc2nc(C=O)[nH]c2c1

| bond | radicals formed | enthalpy of homolysis (eV) |
| --- | --- | --- |
| C-H | NC(=O)c1c[c]c2nc(C=O)[nH]c2c1 + hydrogen atom, [H] | 4.989 |
| C-H | NC(=O)c1[c]c2[nH]c(C=O)nc2cc1 + hydrogen atom, [H] | 4.893 |
| C-H | NC(=O)c1[c]cc2nc(C=O)[nH]c2c1 + hydrogen atom, [H] | 4.822 |
| N-H | [NH]C(=O)c1ccc2nc(C=O)[nH]c2c1 + hydrogen atom, [H] | 4.790 |
| N-H | NC(=O)c1ccc2c(c1)[N]C(C=O)=N2 + hydrogen atom, [H] | 4.583 |
| C-C | NC(=O)c1ccc2n[c][nH]c2c1 + formyl radical, [CH]=O | 4.480 |
| C-C | N[C]=O + O=Cc1nc2cc[c]cc2[nH]1 | 4.386 |
| C-N | amino radical, [NH2] + O=[C]c1ccc2nc(C=O)[nH]c2c1 | 4.257 |
| C-H | NC(=O)c1ccc2nc([C]=O)[nH]c2c1 + hydrogen atom, [H] | 4.109 |

CC(=O)C(=O)CS(C)=O

| bond | radicals formed | enthalpy of homolysis (eV) |
| --- | --- | --- |
| C-H | [CH2]S(=O)CC(=O)C(C)=O + hydrogen atom, [H] | 4.429 |
| C-H | [CH2]C(=O)C(=O)CS(C)=O + hydrogen atom, [H] | 4.166 |
| C-H | CC(=O)C(=O)[CH]S(C)=O + hydrogen atom, [H] | 4.040 |
| C-C | methyl radical, [CH3] + CS(=O)CC(=O)[C]=O | 3.676 |
| C-C | CC(=O)[C]=O + [CH2]S(C)=O | 3.605 |
| C-C | acetyl radical, C[C]=O + CS(=O)C[C]=O | 3.253 |
| C-S | CC(=O)C(=O)C[S]=O + methyl radical, [CH3] | 2.428 |
| C-S | [CH2]C(=O)C(C)=O + C[S]=O | 2.002 |

CC(=O)OC(C)(C)CC1CC1

| bond | radicals formed | enthalpy of homolysis (eV) |
| --- | --- | --- |
| C-H | CC(=O)OC(C)(C)CC1[CH]C1 + hydrogen atom, [H] | 4.713 |
| C-H | CC(=O)OC(C)(C)C[C]1CC1 + hydrogen atom, [H] | 4.578 |
| C-H | [CH2]C(C)(CC1CC1)OC(C)=O + hydrogen atom, [H] | 4.456 |
| C-C | [CH2]C(C)(C)OC(C)=O + [CH]1CC1 | 4.297 |
| C-O | acetyl radical, C[C]=O + CC(C)([O])CC1CC1 | 4.296 |
| C-H | [CH2]C(=O)OC(C)(C)CC1CC1 + hydrogen atom, [H] | 4.275 |
| C-H | CC(=O)OC(C)(C)[CH]C1CC1 + hydrogen atom, [H] | 4.189 |
| C-C | methyl radical, [CH3] + CC(C)(CC1CC1)O[C]=O | 3.972 |
| C-O | CC([O])=O + C[C](C)CC1CC1 | 3.856 |
| C-C | C[C](CC1CC1)OC(C)=O + methyl radical, [CH3] | 3.854 |
| C-C | C[C](C)OC(C)=O + [CH2]C1CC1 | 3.711 |

Fc1cccc(Cl)n1

| bond | radicals formed | enthalpy of homolysis (eV) |
| --- | --- | --- |
| C-F | fluorine atom, [F] + Clc1ccc[c]n1 | 5.480 |
| C-H | Fc1[c]ccc(Cl)n1 + hydrogen atom, [H] | 5.036 |
| C-H | Fc1cc[c]c(Cl)n1 + hydrogen atom, [H] | 5.032 |
| C-H | Fc1c[c]cc(Cl)n1 + hydrogen atom, [H] | 4.916 |
| C-Cl | Fc1ccc[c]n1 + chlorine atom, [Cl] | 4.045 |

COC(=O)c1ccc2nc(CO)[nH]c2c1

| bond | radicals formed | enthalpy of homolysis (eV) |
| --- | --- | --- |
| C-H | COC(=O)c1c[c]c2nc(CO)[nH]c2c1 + hydrogen atom, [H] | 4.972 |
| C-H | COC(=O)c1[c]c2[nH]c(CO)nc2cc1 + hydrogen atom, [H] | 4.968 |
| C-H | COC(=O)c1[c]cc2nc(CO)[nH]c2c1 + hydrogen atom, [H] | 4.938 |
| C-C | CO[C]=O + OCc1nc2cc[c]cc2[nH]1 | 4.733 |
| C-C | COC(=O)c1ccc2n[c][nH]c2c1 + [CH2]O | 4.598 |
| O-H | COC(=O)c1ccc2nc(C[O])[nH]c2c1 + hydrogen atom, [H] | 4.559 |
| C-O | methoxy radical, C[O] + O=[C]c1ccc2nc(CO)[nH]c2c1 | 4.338 |
| N-H | COC(=O)c1ccc2c(c1)[N]C(CO)=N2 + hydrogen atom, [H] | 4.303 |
| C-H | [CH2]OC(=O)c1ccc2nc(CO)[nH]c2c1 + hydrogen atom, [H] | 4.294 |
| C-O | methyl radical, [CH3] + [O]C(=O)c1ccc2nc(CO)[nH]c2c1 | 3.768 |
| C-O | [CH2]c1nc2ccc(C(=O)OC)cc2[nH]1 + hydroxyl radical, [OH] | 3.573 |
| C-H | COC(=O)c1ccc2nc([CH]O)[nH]c2c1 + hydrogen atom, [H] | 3.523 |